Deprotonation enthalpies of COCN(c1ccc(Cl)c(O)c1)c1nn[nH]n1 (computed, isolated molecules, 298.15 K, machine-learned potential, ±3 kJ/mol)

ion formed	atom	deprotonation enthalpy (kJ/mol)
COCN(c1ccc(Cl)c(O)c1)c1nn[n-]n1	N	1350
COCN(c1ccc(Cl)c([O-])c1)c1nn[nH]n1	O	1423